# Calculated conformers (isolated molecules, atoms numbered as in the SMILES, hydrogens last, from a machine-learned potential, ±0.4 kJ/mol)

## CC(=O)Nc1nnncc1Oc1ccco1

conformer	shape	energy above the lowest (kJ/mol)
1	C1-C2-N4-C5 1°; C2-N4-C5-N6 -4°; C9-C10-O11-C12 6°; C10-O11-C12-C13 -109°	0.0
2	C1-C2-N4-C5 -174°; C2-N4-C5-N6 129°; C9-C10-O11-C12 -13°; C10-O11-C12-C13 -99°	7.6
3	C1-C2-N4-C5 -174°; C2-N4-C5-N6 128°; C9-C10-O11-C12 -17°; C10-O11-C12-C13 -98°	8.1
4	C1-C2-N4-C5 172°; C2-N4-C5-N6 -141°; C9-C10-O11-C12 -141°; C10-O11-C12-C13 25°	14.0

## C/N=C(/C[SiH3])B(O)O

conformer	shape	energy above the lowest (kJ/mol)
1	N2-C3-C4-Si5 86°; N2-C3-B6-O7 62°; C3-B6-O7-H17 178°; C3-B6-O8-H18 3°	0.0
2	N2-C3-C4-Si5 85°; N2-C3-B6-O7 -114°; C3-B6-O7-H17 2°; C3-B6-O8-H18 -3°	5.7

## C#Cc1cc(C(C)C)n[nH]1

conformer	shape	energy above the lowest (kJ/mol)
1	C4-C5-C6-C7 62°	0.0
2	C4-C5-C6-C7 -117°	1.1

## CNc1ncc2c(c1Cl)COCC2

conformer	shape	energy above the lowest (kJ/mol)
1	C1-N2-C3-N4 12°	0.0
2	C1-N2-C3-N4 135°	20.4

## CC(=O)Oc1ncc(C(F)(F)F)cn1

conformer	shape	energy above the lowest (kJ/mol)
1	C1-C2-O4-C5 180°; C2-O4-C5-N6 -91°; C7-C8-C9-F10 30°	0.0
2	C1-C2-O4-C5 -43°; C2-O4-C5-N6 157°; C7-C8-C9-F10 -36°	14.6

## COC(=O)[C@]1(C(=O)OCS)N[C@H](C(C)(C)C)[C@H](F)[C@H]1S(N)(=O)=O

conformer	shape	energy above the lowest (kJ/mol)
1	C1-O2-C3-O4 -5°; O2-C3-C5-C6 -74°; C3-C5-C6-O7 2°; C5-C6-O8-C9 175°; C6-O8-C9-S10 93°; hydrogen bond N11-H···O4 2.19 Å	0.0
2	C1-O2-C3-O4 0°; O2-C3-C5-C6 51°; C3-C5-C6-O7 -127°; C5-C6-O8-C9 177°; C6-O8-C9-S10 84°	0.1
3	C1-O2-C3-O4 -4°; O2-C3-C5-C6 -81°; C3-C5-C6-O7 13°; C5-C6-O8-C9 -173°; C6-O8-C9-S10 143°; hydrogen bond N11-H···O4 2.15 Å	0.6
4	C1-O2-C3-O4 1°; O2-C3-C5-C6 49°; C3-C5-C6-O7 -135°; C5-C6-O8-C9 177°; C6-O8-C9-S10 -122°	0.6
5	C1-O2-C3-O4 2°; O2-C3-C5-C6 -76°; C3-C5-C6-O7 -90°; C5-C6-O8-C9 178°; C6-O8-C9-S10 -163°; hydrogen bond N11-H···O4 2.19 Å	10.5